# Geometry of C[S@@](=O)[C@H]1CC[C@@H]([SiH3])CC1, C7H16OSSi (calculated, gas phase, Å, at the energy minimum)

26
C[S@@](=O)[C@H]1CC[C@@H]([SiH3])CC1
C -1.38 3.01 1.36
S 0.29 2.39 1.12
O 0.67 1.68 2.37
C -0.08 1.11 -0.12
C 1.27 0.57 -0.60
C 1.09 -0.56 -1.61
C 0.23 -1.70 -1.05
Si 1.11 -2.74 0.24
C -1.12 -1.14 -0.58
C -0.96 -0.00 0.43
H -1.30 3.81 2.10
H -2.02 2.22 1.74
H -1.75 3.41 0.42
H -0.58 1.63 -0.94
H 1.82 0.21 0.27
H 1.85 1.38 -1.04
H 2.06 -0.93 -1.93
H 0.60 -0.15 -2.51
H 0.03 -2.41 -1.86
H 0.22 -3.85 0.65
H 2.34 -3.30 -0.35
H 1.48 -1.98 1.45
H -1.67 -0.75 -1.45
H -1.74 -1.93 -0.15
H -0.50 -0.37 1.35
H -1.95 0.38 0.70

Rotational constants (GHz): 1.848, 0.550, 0.535